**Bond strengths (computed, gas phase, 298.15 K, some bonds left out, from a machine-learned potential, ±0.5 kcal/mol)**

Nc1ccc(COCC(F)(F)F)cc1:

bond: radicals formed, bond dissociation enthalpy (kcal/mol)
C-N: [NH2] + FC(F)(F)COCc1cc[c]cc1, 104.8
C-C: Nc1cc[c]cc1 + [CH2]OCC(F)(F)F, 102.0
C-O: [CH2]c1ccc(N)cc1 + [O]CC(F)(F)F, 73.9
C-O: Nc1ccc(C[O])cc1 + [CH2]C(F)(F)F, 86.0
C-C: [CH2]OCc1ccc(N)cc1 + F[C](F)F, 95.3
C-F: Nc1ccc(COC[C](F)F)cc1 + [F], 127.0
N-H: [NH]c1ccc(COCC(F)(F)F)cc1 + [H], 91.6
C-H: Nc1[c]cc(COCC(F)(F)F)cc1 + [H], 113.4
C-H: Nc1c[c]c(COCC(F)(F)F)cc1 + [H], 112.6
C-H: Nc1ccc([CH]OCC(F)(F)F)cc1 + [H], 85.4
C-H: Nc1ccc(CO[CH]C(F)(F)F)cc1 + [H], 95.9

O=C(O)CCOCCc1ccccc1:

C-O: O=[C]CCOCCc1ccccc1 + [OH], 109.3
C-C: O=[C]O + [CH2]COCCc1ccccc1, 93.1
C-C: [CH2]C(=O)O + [CH2]OCCc1ccccc1, 82.8
C-O: [CH2]CC(=O)O + [O]CCc1ccccc1, 85.5
C-O: [O]CCC(=O)O + [CH2]Cc1ccccc1, 86.8
C-C: [CH2]OCCC(=O)O + [CH2]c1ccccc1, 74.8
C-C: [CH2]COCCC(=O)O + [c]1ccccc1, 103.3
O-H: [O]C(=O)CCOCCc1ccccc1 + [H], 109.0
C-H: O=C(O)[CH]COCCc1ccccc1 + [H], 95.1
C-H: O=C(O)C[CH]OCCc1ccccc1 + [H], 95.2
C-H: O=C(O)CCO[CH]Cc1ccccc1 + [H], 94.8
C-H: O=C(O)CCOC[CH]c1ccccc1 + [H], 88.2
C-H: O=C(O)CCOCCc1[c]cccc1 + [H], 112.0
C-H: O=C(O)CCOCCc1c[c]ccc1 + [H], 112.3
C-H: O=C(O)CCOCCc1cc[c]cc1 + [H], 111.8

O=C(O)COCBr:

C-O: O=[C]COCBr + [OH], 109.0
C-C: O=[C]O + [CH2]OCBr, 88.8
C-O: [CH2]C(=O)O + [O]CBr, 79.6
C-O: [O]CC(=O)O + [CH2]Br, 88.1
C-Br: [CH2]OCC(=O)O + [Br], 70.3
O-H: [O]C(=O)COCBr + [H], 111.7
C-H: O=C(O)[CH]OCBr + [H], 91.2
C-H: O=C(O)CO[CH]Br + [H], 98.3

O=C(O)COCC(=O)O:

C-O: O=[C]COCC(=O)O + [OH], 108.6
C-C: O=[C]O + [CH2]OCC(=O)O, 88.6
C-O: [CH2]C(=O)O + [O]CC(=O)O, 80.8
O-H: [O]C(=O)COCC(=O)O + [H], 111.0
C-H: O=C(O)[CH]OCC(=O)O + [H], 87.9

O=C(O)COCC(F)(F)F:

C-O: O=[C]COCC(F)(F)F + [OH], 109.0
C-C: O=[C]O + [CH2]OCC(F)(F)F, 88.2
C-O: [CH2]C(=O)O + [O]CC(F)(F)F, 80.2
C-O: [O]CC(=O)O + [CH2]C(F)(F)F, 86.3
C-C: [CH2]OCC(=O)O + F[C](F)F, 95.7
C-F: O=C(O)COC[C](F)F + [F], 127.0
C-H: O=C(O)[CH]OCC(F)(F)F + [H], 90.5
C-H: O=C(O)CO[CH]C(F)(F)F + [H], 98.4

O=C(O)COCC1CC1:

C-O: O=[C]COCC1CC1 + [OH], 108.3
C-C: O=[C]O + [CH2]OCC1CC1, 87.2
C-O: [CH2]C(=O)O + [O]CC1CC1, 79.1
C-O: [O]CC(=O)O + [CH2]C1CC1, 84.5
C-C: [CH2]OCC(=O)O + [CH]1CC1, 97.2
O-H: [O]C(=O)COCC1CC1 + [H], 110.4
C-H: O=C(O)[CH]OCC1CC1 + [H], 87.8
C-H: O=C(O)CO[CH]C1CC1 + [H], 94.9
C-H: O=C(O)COC[C]1CC1 + [H], 107.8
C-H: O=C(O)COCC1[CH]C1 + [H], 108.9

O=C(O)COCCO:

C-O: O=[C]COCCO + [OH], 108.5
C-C: O=[C]O + [CH2]OCCO, 87.3
C-O: [CH2]C(=O)O + [O]CCO, 79.9
C-O: [O]CC(=O)O + [CH2]CO, 88.6
C-C: [CH2]OCC(=O)O + [CH2]O, 86.4
C-O: [CH2]COCC(=O)O + [OH], 96.5
C-H: O=C(O)[CH]OCCO + [H], 88.1
C-H: O=C(O)CO[CH]CO + [H], 95.7
C-H: O=C(O)COC[CH]O + [H], 94.9
O-H: [O]CCOCC(=O)O + [H], 107.0

O=C(O)COCCl:

C-O: O=[C]COCCl + [OH], 108.9
C-C: O=[C]O + [CH2]OCCl, 88.7
C-O: [CH2]C(=O)O + [O]CCl, 79.4
C-O: [O]CC(=O)O + [CH2]Cl, 87.3
C-Cl: [CH2]OCC(=O)O + [Cl], 84.5
O-H: [O]C(=O)COCCl + [H], 111.5
C-H: O=C(O)[CH]OCCl + [H], 91.0
C-H: O=C(O)CO[CH]Cl + [H], 97.8